## Reaction enthalpies from bond strengths, calculated (isolated molecules, 298.15 K, bond dissociation enthalpies in kJ/mol, from a machine-learned potential, ±2 kJ/mol)

NC(=O)CC(=O)C=CCCl + Cl (hydrogen chloride) -> ClCCl (dichloromethane) + C=CC(=O)CC(N)=O
Broken: C-C in NC(=O)CC(=O)C=CCCl 413, Cl-H in Cl (hydrogen chloride) 431
Formed: C-Cl in ClCCl (dichloromethane) 330, C-H in C=CC(=O)CC(N)=O 463
ΔH = 844 - 793 = 51 kJ/mol